Electron affinities of radicals (computed, isolated molecules, 298.15 K, ±2 kJ/mol)

radical: anion | electron affinity (kJ/mol)
CP(C)C1[N]CCCC1C=NO: CP(C)C1[N-]CCCC1C=NO | 136.8
CP(C)C1NCCCC1C=N[O]: CP(C)C1NCCCC1C=N[O-] | 166.2
CP(C)C1c2cc(B([O])O)ccc2CCC1(CN)C(F)(F)F: CP(C)C1c2cc(B([O-])O)ccc2CCC1(CN)C(F)(F)F | 333.3
CP(C)C1c2cc(B(O)O)ccc2CCC1(C[NH])C(F)(F)F: CP(C)C1c2cc(B(O)O)ccc2CCC1(C[NH-])C(F)(F)F | 144.0
CP(C)[CH]C(=O)c1cnncn1: CP(C)[CH-]C(=O)c1cnncn1 | 259.8